# Enthalpies of isomers, calculated (gas phase, 298.15 K)

## C9H14O3 (±0.5 kcal/mol)

| isomer | ΔH relative to the lowest isomer listed (kcal/mol) |
| --- | --- |
| CC(=O)O[C@@H]1CCCC[C@H]1C=O | 0.0 |
| COC(=O)[C@@H]1CCCC[C@H]1C=O | 3.6 |
| CC(C)(C)[C@@H]1C(=O)OC[C@H]1C=O | 6.3 |

## C6H11NO (±0.4 kcal/mol)

| isomer | ΔH relative to the lowest isomer listed (kcal/mol) |
| --- | --- |
| C=CCCOC(C)=N | 0.0 |
| C=CCNCC(C)=O | 3.7 |
| CC(=N)OCC1CC1 | 5.9 |

## C11H14O (±0.2 kcal/mol)

| isomer | ΔH relative to the lowest isomer listed (kcal/mol) |
| --- | --- |
| C#CC[C@@H]1CC[C@@H](C2CC2)C1=O | 0.0 |
| C#CC[C@@H]1CC[C@H](C2CC2)C1=O | 0.3 |

## C15H20O (±0.3 kcal/mol)

| isomer | ΔH relative to the lowest isomer listed (kcal/mol) |
| --- | --- |
| C=C[C@@H](OC/C=C/CC)c1ccc(C)cc1 | 0.0 |
| C=C[C@@H](OC/C=C\CC)c1ccc(C)cc1 | 0.6 |